Calculated positions (Å) and forces (eV/Å, ±0.009), distorted molecules. Atoms in the order of the SMILES, hydrogens last

CC(C)(C)[C@H]1CC[C@H](CC#N)C1=O

Energy above the relaxed shape: 4.512 eV

atom x y z Fx Fy Fz
C1 -1.592 -1.397 -1.914 4.803 -0.157 0.054
C2 -0.409 -0.176 -1.725 0.011 -8.346 2.665
C3 0.688 -0.477 -2.793 0.968 2.539 5.463
C4 -0.998 1.088 -1.796 -2.628 1.568 -0.946
C5 0.204 -0.567 -0.198 0.173 1.088 -3.172
C6 1.572 0.041 -0.044 -3.205 6.675 4.077
C7 1.584 0.256 1.586 -2.538 -3.328 -2.669
C8 0.046 0.557 1.975 4.585 1.386 -4.557
C9 -0.255 0.299 3.292 -3.781 -2.046 5.894
C10 0.488 1.148 4.292 -3.334 -3.790 -3.840
N11 1.040 1.801 5.014 2.381 2.749 3.020
C12 -0.661 -0.231 1.006 -5.748 -2.211 -3.141
O13 -1.942 -0.489 0.999 5.183 0.980 0.749
H14 -2.376 -1.289 -1.227 -0.723 -0.163 1.229
H15 -1.936 -1.111 -2.856 -0.819 -0.384 -1.905
H16 -1.006 -2.471 -1.899 -1.823 2.681 -0.083
H17 1.427 0.332 -2.624 -0.164 -0.495 -0.924
H18 0.160 -0.444 -3.611 -2.199 0.752 -5.037
H19 1.141 -1.412 -2.764 0.744 -1.652 0.662
H20 -1.363 1.319 -2.788 -0.138 -0.093 -0.445
H21 -1.848 1.220 -1.139 0.038 0.065 0.389
H22 -0.248 1.756 -1.629 1.796 2.591 0.781
H23 0.376 -1.611 -0.280 -0.378 -1.247 0.152
H24 2.454 -0.282 -0.424 2.170 -1.738 -1.165
H25 1.535 1.252 -0.364 -0.007 -2.974 0.271
H26 2.338 0.851 1.881 2.051 2.721 1.206
H27 1.870 -0.738 1.957 -0.466 0.025 0.383
H28 -0.203 1.552 1.546 0.288 0.135 0.821
H29 -0.230 -0.850 3.535 0.839 2.071 -0.252
H30 -1.420 0.372 3.396 1.921 0.596 0.316

C[C@H](F)[N+](=O)[O-]

Energy above the relaxed shape: 1.056 eV

atom x y z Fx Fy Fz
C1 0.525 0.575 -0.825 4.944 0.722 2.748
C2 -0.058 0.319 0.547 -2.310 1.432 -1.671
F3 0.791 0.369 1.525 1.726 0.082 1.339
N4 -0.653 -1.010 0.488 -2.385 -5.679 0.651
O5 -1.785 -1.097 -0.152 3.905 0.311 2.055
O6 -0.047 -2.059 1.078 -2.319 4.551 -2.507
H7 -0.160 0.494 -1.577 -1.731 -0.099 -1.863
H8 1.404 -0.167 -0.935 -1.473 1.043 -0.133
H9 1.031 1.607 -0.742 -0.975 -1.444 -0.502
H10 -0.899 1.042 0.745 0.618 -0.918 -0.117

C[Si](C)(C)[C@H](O)CC1CCC1

Energy above the relaxed shape: 2.155 eV

atom x y z Fx Fy Fz
C1 1.724 -3.175 -0.421 0.017 0.017 -0.002
Si2 0.476 -1.897 -0.953 -0.029 0.000 -0.056
C3 1.015 -1.089 -2.552 -0.029 0.016 0.006
C4 -1.209 -2.675 -1.154 0.021 0.003 -0.005
C5 0.377 -0.562 0.387 0.040 0.191 0.365
O6 0.109 -1.264 1.615 0.039 -0.006 -0.123
C7 -0.674 0.509 0.115 0.348 -0.548 -2.779
C8 -0.617 1.735 0.855 -2.328 -4.019 9.884
C9 -1.569 2.859 0.914 -0.180 1.525 -2.013
C10 -0.446 3.719 1.535 -0.023 0.071 0.282
C11 0.535 2.561 1.245 1.284 1.414 -1.866
H12 1.795 -3.984 -1.151 -0.005 0.015 0.004
H13 2.717 -2.734 -0.314 -0.009 -0.006 0.003
H14 1.442 -3.603 0.540 -0.004 -0.003 0.010
H15 0.307 -0.325 -2.876 0.001 -0.009 0.007
H16 1.088 -1.828 -3.350 0.008 -0.023 -0.008
H17 1.993 -0.618 -2.447 0.020 0.011 0.004
H18 -1.935 -1.958 -1.537 -0.017 0.004 -0.009
H19 -1.171 -3.514 -1.849 -0.002 0.012 0.005
H20 -1.573 -3.045 -0.195 -0.005 -0.009 0.018
H21 1.358 -0.071 0.460 0.019 -0.014 -0.023
H22 0.122 -0.631 2.336 -0.076 0.103 0.017
H23 -1.661 0.041 0.062 0.013 0.328 0.211
H24 -0.475 0.959 -0.863 0.046 -0.860 -1.104
H25 -0.914 1.211 2.143 0.633 1.028 -2.479
H26 -1.671 3.057 -0.154 -0.532 1.048 -0.259
H27 -2.553 2.885 1.377 0.183 -0.586 0.002
H28 -0.596 3.848 2.605 -0.003 -0.022 0.007
H29 -0.237 4.687 1.087 -0.007 -0.038 0.001
H30 0.999 2.676 0.263 0.882 0.881 -0.042
H31 1.308 2.346 1.979 -0.305 -0.522 -0.058

COC(=O)[SiH2]CC(C)(C)C

Energy above the relaxed shape: 7.789 eV

atom x y z Fx Fy Fz
C1 1.652 -2.031 -3.289 -10.752 9.662 -17.136
O2 0.387 -1.077 -2.731 0.531 -2.452 -0.964
C3 0.750 0.004 -2.007 2.790 -1.943 -1.896
O4 1.963 0.185 -1.984 -0.952 1.521 1.429
Si5 -0.752 1.016 -1.415 4.259 3.871 0.635
C6 -0.414 1.553 0.425 8.839 -6.962 -5.057
C7 -0.575 0.444 1.331 9.245 -2.525 3.585
C8 0.269 -0.986 0.939 -11.414 0.655 6.565
C9 -1.838 0.226 1.673 -8.706 -2.198 -0.789
C10 0.154 0.823 2.868 0.924 -0.256 -4.054
H11 1.180 -2.778 -4.010 -0.220 0.787 1.693
H12 2.189 -1.416 -4.132 -0.374 -0.717 2.628
H13 2.040 -2.393 -2.640 8.775 -7.145 14.133
H14 -1.866 0.320 -1.460 -3.491 -2.157 -0.606
H15 -0.598 2.262 -2.363 -0.525 -1.122 0.834
H16 0.799 1.775 0.365 -2.902 -0.099 0.056
H17 -0.869 2.331 0.592 -4.763 8.128 2.267
H18 -0.250 -1.315 0.152 -1.570 -2.135 -2.891
H19 1.115 -0.764 0.794 11.838 3.052 -2.494
H20 0.241 -1.615 1.881 -0.411 0.474 -1.398
H21 -2.317 1.102 1.987 -0.762 1.587 0.645
H22 -2.165 -0.507 2.357 0.623 -1.062 1.271
H23 -2.480 -0.089 0.810 0.308 0.278 -0.002
H24 -0.241 1.764 3.056 -0.742 1.869 0.735
H25 1.222 0.974 2.603 -0.482 -0.360 0.667
H26 -0.043 0.163 3.683 -0.065 -0.752 0.144

COc1ccc([C@H]2N[C@@H]2CN)cc1

Energy above the relaxed shape: 1.756 eV

atom x y z Fx Fy Fz
C1 3.989 -1.884 2.224 -1.199 1.833 1.991
O2 3.537 -0.518 2.156 2.380 -0.979 1.743
C3 2.481 -0.256 1.470 -4.192 4.192 -2.261
C4 1.647 -1.128 0.686 1.620 -0.365 1.505
C5 0.510 -0.718 -0.017 2.717 2.107 1.472
C6 0.217 0.654 -0.086 -1.404 -0.552 0.360
C7 -1.012 1.082 -0.819 0.552 1.363 0.107
N8 -1.224 0.542 -2.151 -2.400 1.148 0.234
C9 -2.178 0.191 -1.037 0.769 0.885 0.069
C10 -3.543 0.788 -1.141 1.197 0.935 -4.601
N11 -4.310 -0.065 -2.142 -0.786 1.747 0.813
C12 0.936 1.582 0.654 3.969 -5.011 2.017
C13 2.104 1.200 1.470 -2.656 -3.770 -2.853
H14 4.929 -1.861 2.753 -0.224 -0.162 0.675
H15 3.158 -2.463 2.637 0.644 -0.347 0.128
H16 4.216 -2.113 1.270 0.536 -1.518 -3.235
H17 1.967 -2.183 0.720 -0.544 0.475 -0.330
H18 0.054 -1.451 -0.574 -1.406 -1.333 -1.155
H19 -1.202 2.182 -0.790 0.104 -0.974 0.148
H20 -0.612 -0.199 -2.277 1.385 -1.717 -0.380
H21 -2.111 -0.795 -0.603 -0.015 -0.151 -0.110
H22 -3.433 1.909 -1.491 -0.170 -2.009 0.567
H23 -4.049 0.793 -0.263 -1.418 -0.166 2.720
H24 -5.287 0.353 -2.170 1.697 -0.818 -0.436
H25 -3.842 0.080 -3.048 -0.600 -0.004 0.486
H26 0.806 2.556 0.621 -1.255 4.436 -0.386
H27 2.695 1.924 1.942 0.696 0.756 0.710

C#CCN[C@H](CN)C(=O)O

Energy above the relaxed shape: 1.939 eV

atom x y z Fx Fy Fz
C1 2.408 0.978 -2.233 0.164 0.268 -0.245
C2 2.286 0.218 -1.305 -0.987 1.192 -1.693
C3 1.821 -0.677 -0.344 7.926 -1.303 4.475
N4 1.130 -0.193 0.774 -2.408 0.760 -0.463
C5 -0.222 -0.183 0.250 -1.306 0.582 0.844
C6 -1.029 0.949 0.890 -0.182 -0.032 -0.056
N7 -2.312 1.107 0.189 -0.042 0.059 0.006
C8 -0.911 -1.546 0.415 -0.088 -0.024 -0.019
O9 -0.319 -2.522 0.796 0.009 0.031 0.019
O10 -2.208 -1.580 0.106 0.066 -0.036 0.004
H11 2.535 1.649 -3.046 0.170 0.011 0.039
H12 1.822 -1.694 -0.582 -1.130 -1.485 -0.865
H13 3.055 -0.830 0.331 -2.440 0.110 -1.769
H14 1.146 -0.822 1.568 0.335 -0.213 -0.335
H15 -0.172 0.025 -0.824 -0.080 0.057 0.053
H16 -1.235 0.709 1.933 0.002 -0.006 0.004
H17 -0.410 1.846 0.869 0.004 -0.003 -0.004
H18 -2.973 1.624 0.753 0.006 -0.003 -0.021
H19 -2.183 1.628 -0.669 -0.001 -0.010 0.024
H20 -2.512 -0.651 -0.029 -0.018 0.043 0.003

CN(C)CC(=O)/C=C/c1ccc(N)cc1

Energy above the relaxed shape: 0.778 eV

atom x y z Fx Fy Fz
C1 2.647 -3.631 -1.166 -1.180 2.091 1.526
N2 1.432 -2.807 -0.862 1.004 0.003 -1.325
C3 0.565 -3.531 0.001 -2.142 -0.227 0.050
C4 0.718 -2.471 -2.099 2.078 -0.898 -1.044
C5 -0.375 -1.482 -1.924 4.556 1.606 3.933
O6 -1.345 -1.515 -2.543 -4.922 -0.295 -3.199
C7 -0.088 -0.358 -0.900 -0.537 -2.566 -2.001
C8 -1.048 0.508 -0.713 -1.700 2.146 -0.293
C9 -0.969 1.666 0.154 -0.921 1.350 1.570
C10 0.137 1.946 0.992 -1.184 1.198 -0.179
C11 0.168 3.040 1.855 -1.855 -0.059 -1.224
C12 -0.951 3.914 1.941 0.679 -1.385 0.229
N13 -0.909 5.002 2.778 0.127 0.487 0.180
C14 -2.095 3.597 1.220 -0.622 0.196 -0.797
C15 -2.106 2.533 0.324 1.355 -0.979 -0.331
H16 3.315 -3.075 -1.785 0.434 0.365 -0.386
H17 3.099 -3.829 -0.206 0.376 -0.159 0.138
H18 2.378 -4.528 -1.620 -0.445 -1.801 -0.965
H19 0.152 -4.482 -0.489 0.485 0.904 0.683
H20 1.059 -3.749 0.933 0.185 -0.318 0.249
H21 -0.317 -2.869 0.257 0.796 -0.808 -0.261
H22 1.484 -2.016 -2.808 -0.876 -0.286 0.758
H23 0.340 -3.373 -2.645 0.002 0.436 0.447
H24 0.824 -0.402 -0.394 1.155 0.097 0.716
H25 -1.979 0.484 -1.326 0.820 -0.430 0.463
H26 1.007 1.373 0.924 1.122 -0.981 -0.057
H27 1.024 3.231 2.431 1.004 0.237 0.665
H28 -1.808 5.334 3.062 -0.185 0.179 0.139
H29 -0.262 4.930 3.543 0.005 0.035 0.022
H30 -2.996 4.223 1.272 0.503 -0.191 0.145
H31 -2.971 2.340 -0.298 -0.116 0.052 0.150